# Reaction enthalpies from bond strengths (computed, gas phase, 298.15 K, bond dissociation enthalpies in kJ/mol, machine-learned potential, ±2 kJ/mol)

Nc1ccc(O)cc1 + BrBr (bromine) → Oc1ccc(Br)cc1 + NBr; broken C-N in Nc1ccc(O)cc1 431.5, Br-Br in BrBr (bromine) 192.5; formed C-Br in Oc1ccc(Br)cc1 345.7, N-Br in NBr 217.8; ΔH 624.0 - 563.5 = 60.5 kJ/mol